Enthalpies of homolysis, calculated (gas phase, 298.15 K, from a machine-learned potential, ±0.6 kcal/mol):

**Fc1cccc(OCC2CC2)c1**

bond: radicals formed, enthalpy of homolysis (kcal/mol)
- C-F: [F] + [c]1cccc(OCC2CC2)c1, 126.5
- C-O: Fc1c[c]ccc1 + [O]CC1CC1, 101.8
- C-O: [O]c1cccc(F)c1 + [CH2]C1CC1, 65.5
- C-C: [CH2]Oc1cccc(F)c1 + [CH]1CC1, 97.5
- C-H: Fc1[c]ccc(OCC2CC2)c1 + [H], 116.2
- C-H: Fc1c[c]cc(OCC2CC2)c1 + [H], 112.9
- C-H: Fc1cc[c]c(OCC2CC2)c1 + [H], 113.5
- C-H: Fc1cccc(O[CH]C2CC2)c1 + [H], 94.8
- C-H: Fc1cccc(OC[C]2CC2)c1 + [H], 107.9
- C-H: Fc1cccc(OCC2[CH]C2)c1 + [H], 109.0
- C-H: Fc1[c]c(OCC2CC2)ccc1 + [H], 115.2

**Fc1cccc(OCc2ccccc2)c1**

- C-F: [F] + [c]1cccc(OCc2ccccc2)c1, 126.5
- C-O: Fc1c[c]ccc1 + [O]Cc1ccccc1, 102.2
- C-O: [O]c1cccc(F)c1 + [CH2]c1ccccc1, 55.2
- C-C: [CH2]Oc1cccc(F)c1 + [c]1ccccc1, 100.6
- C-H: Fc1[c]ccc(OCc2ccccc2)c1 + [H], 116.1
- C-H: Fc1c[c]cc(OCc2ccccc2)c1 + [H], 112.9
- C-H: Fc1cc[c]c(OCc2ccccc2)c1 + [H], 113.5
- C-H: Fc1cccc(O[CH]c2ccccc2)c1 + [H], 85.2
- C-H: Fc1cccc(OCc2[c]cccc2)c1 + [H], 112.6
- C-H: Fc1cccc(OCc2c[c]ccc2)c1 + [H], 112.7
- C-H: Fc1cccc(OCc2cc[c]cc2)c1 + [H], 113.0
- C-H: Fc1[c]c(OCc2ccccc2)ccc1 + [H], 115.1